Computed electron affinities of radicals (isolated molecules, 298.15 K, from a machine-learned potential, ±2 kJ/mol)

{"radical": "O=C(OO)[C]1CC(S)CO1", "anion": "O=C(OO)[C-]1CC(S)CO1", "electron_affinity_kj_per_mol": 170.1}
{"radical": "[O]OC(=O)C1CC(S)CO1", "anion": "O=C(O[O-])C1CC(S)CO1", "electron_affinity_kj_per_mol": 250.3}
{"radical": "O=C(OO)C1CC([S])CO1", "anion": "O=C(OO)C1CC([S-])CO1", "electron_affinity_kj_per_mol": 259.3}